Electron affinities of radicals, computed (isolated molecules, 298.15 K, machine-learned potential, ±2 kJ/mol)

radical	anion	electron affinity (kJ/mol)
O=C1[CH]CC(CO)CC1C1CC1	O=C1[CH-]CC(CO)CC1C1CC1	174
[O]CC1CCC(=O)C(C2CC2)C1	O=C1CCC(C[O-])CC1C1CC1	219
O=C1CCC(CO)C[C]1C1CC1	O=C1CCC(CO)C[C-]1C1CC1	159
[CH2]C(=O)Oc1cc2ccc(S)cc2o1	[CH2-]C(=O)Oc1cc2ccc(S)cc2o1	256
CC(=O)Oc1cc2ccc([S])cc2o1	CC(=O)Oc1cc2ccc([S-])cc2o1	233
[C]#CC=C(CC(C)=O)C1CC1	[C-]#CC=C(CC(C)=O)C1CC1	311
C#CC=C([CH]C(C)=O)C1CC1	C#CC=C([CH-]C(C)=O)C1CC1	201
C#CC=C(CC([CH2])=O)C1CC1	C#CC=C(CC([CH2-])=O)C1CC1	204